## Bonds broken and formed (computed, gas phase, 298.15 K, bond dissociation enthalpies in kJ/mol, machine-learned potential, ±2 kJ/mol)

CC(=O)C1(C)CCCC1 + ClCl (chlorine) → CC(=O)C1(Cl)CCCC1 + CCl (chloromethane): ΔH -91.3 kJ/mol
  broken: C-C in CC(=O)C1(C)CCCC1 317.8, Cl-Cl in ClCl (chlorine) 242.0
  formed: C-Cl in CC(=O)C1(Cl)CCCC1 301.4, C-Cl in CCl (chloromethane) 349.7